Computed bond dissociation enthalpy by substituent (isolated molecules, 298.15 K, ±0.5 kcal/mol)

| substituent | molecule | product | bond dissociation enthalpy (kcal/mol) |
| --- | --- | --- | --- |
| acetoxy | CC(=O)OCOC(=O)CCN | CC(=O)OC[O] + NCC[C]=O | 96.5 |
| methylthio | CSCOC(=O)CCN | CSC[O] + NCC[C]=O | 97.2 |
| methoxy | COCOC(=O)CCN | COC[O] + NCC[C]=O | 97.3 |
| hydroxy | NCCC(=O)OCO | NCC[C]=O + [O]CO | 99.7 |
| nitro | NCCC(=O)OC[N+](=O)[O-] | NCC[C]=O + [O]C[N+](=O)[O-] | 100.0 |
| mercapto | NCCC(=O)OCS | NCC[C]=O + [O]CS | 100.1 |
| tert-butyl | CC(C)(C)COC(=O)CCN | CC(C)(C)C[O] + NCC[C]=O | 100.1 |
| acetyl | CC(=O)COC(=O)CCN | CC(=O)C[O] + NCC[C]=O | 100.1 |
| dimethylamino | CN(C)COC(=O)CCN | CN(C)C[O] + NCC[C]=O | 100.2 |
| cyclopropyl | NCCC(=O)OCC1CC1 | NCC[C]=O + [O]CC1CC1 | 100.4 |
| hydroxymethyl | NCCC(=O)OCCO | NCC[C]=O + [O]CCO | 100.5 |
| amino | NCCC(=O)OCN | NCC[C]=O + NC[O] | 100.5 |
| isopropyl | CC(C)COC(=O)CCN | CC(C)C[O] + NCC[C]=O | 100.5 |
| aminomethyl | NCCOC(=O)CCN | NCC[O] + NCC[C]=O | 100.6 |
| ethyl | CCCOC(=O)CCN | CCC[O] + NCC[C]=O | 100.6 |
| formyl | NCCC(=O)OCC=O | NCC[C]=O + [O]CC=O | 100.7 |
| methyl | CCOC(=O)CCN | CC[O] + NCC[C]=O | 100.8 |
| H | COC(=O)CCN | C[O] + NCC[C]=O | 100.8 |
| acetamido | CC(=O)NCOC(=O)CCN | CC(=O)NC[O] + NCC[C]=O | 101.4 |
| methoxycarbonyl | COC(=O)COC(=O)CCN | COC(=O)C[O] + NCC[C]=O | 102.8 |

| substituent | molecule | product | bond dissociation enthalpy (kcal/mol) |
| --- | --- | --- | --- |
| H | CCCCBr | [CH2]C + [CH2]CBr | 86.8 |
| hydroxymethyl | CCCC(Br)CO | [CH2]C + [CH2]C(Br)CO | 86.9 |
| ethyl | CCCC(Br)CC | [CH2]C + [CH2]C(Br)CC | 86.9 |
| isopropenyl | C=C(C)C(Br)CCC | [CH2]C(Br)C(=C)C + [CH2]C | 87.0 |
| 2-furyl | CCCC(Br)c1ccco1 | [CH2]C + [CH2]C(Br)c1ccco1 | 87.3 |
| benzyl | CCCC(Br)Cc1ccccc1 | [CH2]C + [CH2]C(Br)Cc1ccccc1 | 87.4 |
| 4-cyanophenyl | CCCC(Br)c1ccc(C#N)cc1 | [CH2]C + [CH2]C(Br)c1ccc(C#N)cc1 | 87.5 |
| acetoxy | CCCC(Br)OC(C)=O | [CH2]C + [CH2]C(Br)OC(C)=O | 88.2 |

| substituent | molecule | product | bond dissociation enthalpy (kcal/mol) |
| --- | --- | --- | --- |
| cyclopropyl | CC(C)(C)c1cccc(C(=O)NCC2CC2)c1 | CC(C)(C)c1cc[c]c(C(=O)NCC2CC2)c1 + [H] | 110.8 |
| dimethylamino | CN(C)CNC(=O)c1cccc(C(C)(C)C)c1 | CN(C)CNC(=O)c1[c]ccc(C(C)(C)C)c1 + [H] | 110.8 |
| chloro | CC(C)(C)c1cccc(C(=O)NCCl)c1 | CC(C)(C)c1cc[c]c(C(=O)NCCl)c1 + [H] | 110.9 |
| ethyl | CCCNC(=O)c1cccc(C(C)(C)C)c1 | CCCNC(=O)c1[c]ccc(C(C)(C)C)c1 + [H] | 110.9 |
| hydroxymethyl | CC(C)(C)c1cccc(C(=O)NCCO)c1 | CC(C)(C)c1cc[c]c(C(=O)NCCO)c1 + [H] | 111.0 |
| vinyl | C=CCNC(=O)c1cccc(C(C)(C)C)c1 | C=CCNC(=O)c1[c]ccc(C(C)(C)C)c1 + [H] | 111.0 |
| methylthio | CSCNC(=O)c1cccc(C(C)(C)C)c1 | CSCNC(=O)c1[c]ccc(C(C)(C)C)c1 + [H] | 111.0 |
| fluoro | CC(C)(C)c1cccc(C(=O)NCF)c1 | CC(C)(C)c1cc[c]c(C(=O)NCF)c1 + [H] | 111.1 |
| cyano | CC(C)(C)c1cccc(C(=O)NCC#N)c1 | CC(C)(C)c1cc[c]c(C(=O)NCC#N)c1 + [H] | 111.1 |
| mercapto | CC(C)(C)c1cccc(C(=O)NCS)c1 | CC(C)(C)c1cc[c]c(C(=O)NCS)c1 + [H] | 111.1 |
| bromo | CC(C)(C)c1cccc(C(=O)NCBr)c1 | CC(C)(C)c1cc[c]c(C(=O)NCBr)c1 + [H] | 111.1 |
| methylsulfonyl | CC(C)(C)c1cccc(C(=O)NCS(C)(=O)=O)c1 | CC(C)(C)c1cc[c]c(C(=O)NCS(C)(=O)=O)c1 + [H] | 111.3 |
| nitro | CC(C)(C)c1cccc(C(=O)NC[N+](=O)[O-])c1 | CC(C)(C)c1cc[c]c(C(=O)NC[N+](=O)[O-])c1 + [H] | 111.4 |
| aminomethyl | CC(C)(C)c1cccc(C(=O)NCCN)c1 | CC(C)(C)c1cc[c]c(C(=O)NCCN)c1 + [H] | 111.4 |
| formyl | CC(C)(C)c1cccc(C(=O)NCC=O)c1 | CC(C)(C)c1cc[c]c(C(=O)NCC=O)c1 + [H] | 111.4 |
| methoxycarbonyl | COC(=O)CNC(=O)c1cccc(C(C)(C)C)c1 | COC(=O)CNC(=O)c1[c]ccc(C(C)(C)C)c1 + [H] | 111.4 |
| carboxy | CC(C)(C)c1cccc(C(=O)NCC(=O)O)c1 | CC(C)(C)c1cc[c]c(C(=O)NCC(=O)O)c1 + [H] | 111.4 |
| hydroxy | CC(C)(C)c1cccc(C(=O)NCO)c1 | CC(C)(C)c1cc[c]c(C(=O)NCO)c1 + [H] | 111.5 |
| acetyl | CC(=O)CNC(=O)c1cccc(C(C)(C)C)c1 | CC(=O)CNC(=O)c1[c]ccc(C(C)(C)C)c1 + [H] | 111.5 |
| acetamido | CC(=O)NCNC(=O)c1cccc(C(C)(C)C)c1 | CC(=O)NCNC(=O)c1[c]ccc(C(C)(C)C)c1 + [H] | 111.6 |